Calculated conformers (isolated molecules, atoms numbered as in the SMILES, hydrogens last, machine-learned potential, ±0.1 kcal/mol)

**C#C[C@]1(F)CC[C@H]2NC[C@@H]([N+](=O)[O-])C[C@@H]2C1**

| conformer | shape | ΔE (kcal/mol) |
| --- | --- | --- |
| 1 | C9-C10-N11-O12 -52°; C2 on C3 equatorial; F4 on C3 axial; N8 on C7 equatorial; C14 on C15 equatorial; C6 on C7 equatorial; N11 on C10 axial; C16 on C15 equatorial | 0.00 |
| 2 | C9-C10-N11-O12 74° | 6.61 |

**CS(=O)(=O)/C=C/c1cccc(S(C)(=O)=O)c1**

| conformer | shape | ΔE (kcal/mol) |
| --- | --- | --- |
| 1 | C1-S2-C5-C6 -113°; C5-C6-C7-C8 -175°; C10-C11-S12-C13 -86° | 0.00 |
| 2 | C1-S2-C5-C6 116°; C5-C6-C7-C8 -179°; C10-C11-S12-C13 90° | 0.02 |
| 3 | C1-S2-C5-C6 -113°; C5-C6-C7-C8 6°; C10-C11-S12-C13 94° | 0.41 |
| 4 | C1-S2-C5-C6 -115°; C5-C6-C7-C8 171°; C10-C11-S12-C13 86° | 0.45 |
| 5 | C1-S2-C5-C6 -115°; C5-C6-C7-C8 -2°; C10-C11-S12-C13 -94° | 0.80 |

**O=C(N[C@H]1CO[C@H](F)S1)[C@H]1CNCN1CCCc1ccccc1**

| conformer | shape | ΔE (kcal/mol) |
| --- | --- | --- |
| 1 | O1-C2-N3-C4 10°; C2-N3-C4-C5 87°; O1-C2-C10-C11 83°; C13-N14-C15-C16 174°; N14-C15-C16-C17 -176°; hydrogen bond N3-H···N14 2.18 Å | 0.00 |
| 2 | O1-C2-N3-C4 10°; C2-N3-C4-C5 77°; O1-C2-C10-C11 84°; C13-N14-C15-C16 173°; N14-C15-C16-C17 -179° | 0.34 |
| 3 | O1-C2-N3-C4 -9°; C2-N3-C4-C5 140°; O1-C2-C10-C11 61°; C13-N14-C15-C16 -58°; N14-C15-C16-C17 176°; hydrogen bond N3-H···N14 2.12 Å | 4.70 |
| 4 | O1-C2-N3-C4 4°; C2-N3-C4-C5 116°; O1-C2-C10-C11 77°; C13-N14-C15-C16 68°; N14-C15-C16-C17 166°; hydrogen bond N3-H···N14 2.14 Å | 5.35 |
| 5 | O1-C2-N3-C4 2°; C2-N3-C4-C5 112°; O1-C2-C10-C11 73°; C13-N14-C15-C16 168°; N14-C15-C16-C17 179°; hydrogen bond N3-H···N14 2.15 Å | 6.03 |

**O=C(N[C@H]1CO[C@H](F)S1)[C@@H]1CNCN1CCCc1ccccc1**

| conformer | shape | ΔE (kcal/mol) |
| --- | --- | --- |
| 1 | O1-C2-N3-C4 -12°; C2-N3-C4-C5 177°; O1-C2-C10-C11 -61°; C13-N14-C15-C16 -149°; N14-C15-C16-C17 -72°; hydrogen bond N3-H···N14 2.17 Å | 0.00 |
| 2 | O1-C2-N3-C4 -1°; C2-N3-C4-C5 86°; O1-C2-C10-C11 -67°; C13-N14-C15-C16 -169°; N14-C15-C16-C17 -179° | 0.17 |
| 3 | O1-C2-N3-C4 2°; C2-N3-C4-C5 89°; O1-C2-C10-C11 -62°; C13-N14-C15-C16 -64°; N14-C15-C16-C17 -175°; hydrogen bond N3-H···N14 2.14 Å | 0.23 |
| 4 | O1-C2-N3-C4 -7°; C2-N3-C4-C5 142°; O1-C2-C10-C11 -68°; C13-N14-C15-C16 61°; N14-C15-C16-C17 155°; hydrogen bond N3-H···N14 2.12 Å | 1.79 |
| 5 | O1-C2-N3-C4 -1°; C2-N3-C4-C5 102°; O1-C2-C10-C11 -48°; C13-N14-C15-C16 -64°; N14-C15-C16-C17 101° | 2.23 |